Proton affinities, computed (gas phase, 298.15 K, machine-learned potential, ±0.5 kcal/mol)

CC(=O)NC1CCOC(NNCCO)C1

ion formed: atom; proton affinity (kcal/mol)
- CC(=O)NC1CCOC(N[NH2+]CCO)C1: N; 230.0
- CC(=O)NC1CCOC([NH2+]NCCO)C1: N; 229.7
- CC(=[OH+])NC1CCOC(NNCCO)C1: O; 225.4

CC(=O)NC1CCOO1

- CC(=[OH+])NC1CCOO1: O; 216.3